**Electron affinities of radicals (calculated, gas phase, 298.15 K, ±1.8 kJ/mol)**

radical: anion, electron affinity (kJ/mol)
- [O]Nc1ncn[nH]1: [O-]Nc1ncn[nH]1, 155.5
- O[N]c1ncn[nH]1: O[N-]c1ncn[nH]1, 184.3
- ONC1=NC=N[N]1: ONc1ncn[n-]1, 288.9